Effects of one substituent (computed, isolated molecules, 298.15 K, ±0.02 eV)

Bond dissociation enthalpy

{"substituent": "hydroxymethyl", "molecule": "CC(=O)NCCCCCO", "product": "CC(=O)NC[CH]CCCO + [H]", "bond_dissociation_enthalpy_ev": 4.215}
{"substituent": "amino", "molecule": "CC(=O)NCCCCN", "product": "CC(=O)NC[CH]CCN + [H]", "bond_dissociation_enthalpy_ev": 4.257}
{"substituent": "isopropyl", "molecule": "CC(=O)NCCCCC(C)C", "product": "CC(=O)NC[CH]CCC(C)C + [H]", "bond_dissociation_enthalpy_ev": 4.260}
{"substituent": "carbamoyl", "molecule": "CC(=O)NCCCCC(N)=O", "product": "CC(=O)NC[CH]CCC(N)=O + [H]", "bond_dissociation_enthalpy_ev": 4.274}
{"substituent": "vinyl", "molecule": "C=CCCCCNC(C)=O", "product": "C=CCC[CH]CNC(C)=O + [H]", "bond_dissociation_enthalpy_ev": 4.274}
{"substituent": "methyl", "molecule": "CCCCCNC(C)=O", "product": "CCC[CH]CNC(C)=O + [H]", "bond_dissociation_enthalpy_ev": 4.286}
{"substituent": "methoxy", "molecule": "COCCCCNC(C)=O", "product": "COCC[CH]CNC(C)=O + [H]", "bond_dissociation_enthalpy_ev": 4.287}
{"substituent": "cyclopropyl", "molecule": "CC(=O)NCCCCC1CC1", "product": "CC(=O)NC[CH]CCC1CC1 + [H]", "bond_dissociation_enthalpy_ev": 4.294}
{"substituent": "formyl", "molecule": "CC(=O)NCCCCC=O", "product": "CC(=O)NC[CH]CCC=O + [H]", "bond_dissociation_enthalpy_ev": 4.305}
{"substituent": "acetoxy", "molecule": "CC(=O)NCCCCOC(C)=O", "product": "CC(=O)NC[CH]CCOC(C)=O + [H]", "bond_dissociation_enthalpy_ev": 4.305}
{"substituent": "trifluoromethyl", "molecule": "CC(=O)NCCCCC(F)(F)F", "product": "CC(=O)NC[CH]CCC(F)(F)F + [H]", "bond_dissociation_enthalpy_ev": 4.313}
{"substituent": "fluoro", "molecule": "CC(=O)NCCCCF", "product": "CC(=O)NC[CH]CCF + [H]", "bond_dissociation_enthalpy_ev": 4.327}

{"substituent": "dimethylamino", "molecule": "CN(C)c1ccc([N+](=O)[O-])cc1", "product": "CN(C)c1c[c]c([N+](=O)[O-])cc1 + [H]", "bond_dissociation_enthalpy_ev": 4.989}
{"substituent": "isopropyl", "molecule": "CC(C)c1ccc([N+](=O)[O-])cc1", "product": "CC(C)c1c[c]c([N+](=O)[O-])cc1 + [H]", "bond_dissociation_enthalpy_ev": 4.998}
{"substituent": "ethyl", "molecule": "CCc1ccc([N+](=O)[O-])cc1", "product": "CCc1c[c]c([N+](=O)[O-])cc1 + [H]", "bond_dissociation_enthalpy_ev": 5.001}
{"substituent": "methylthio", "molecule": "CSc1ccc([N+](=O)[O-])cc1", "product": "CSc1c[c]c([N+](=O)[O-])cc1 + [H]", "bond_dissociation_enthalpy_ev": 5.003}
{"substituent": "methyl", "molecule": "Cc1ccc([N+](=O)[O-])cc1", "product": "Cc1c[c]c([N+](=O)[O-])cc1 + [H]", "bond_dissociation_enthalpy_ev": 5.003}
{"substituent": "allyl", "molecule": "C=CCc1ccc([N+](=O)[O-])cc1", "product": "C=CCc1c[c]c([N+](=O)[O-])cc1 + [H]", "bond_dissociation_enthalpy_ev": 5.003}
{"substituent": "amino", "molecule": "Nc1ccc([N+](=O)[O-])cc1", "product": "Nc1c[c]c([N+](=O)[O-])cc1 + [H]", "bond_dissociation_enthalpy_ev": 5.003}
{"substituent": "hydroxy", "molecule": "O=[N+]([O-])c1ccc(O)cc1", "product": "O=[N+]([O-])c1[c]cc(O)cc1 + [H]", "bond_dissociation_enthalpy_ev": 5.013}
{"substituent": "methoxycarbonyl", "molecule": "COC(=O)c1ccc([N+](=O)[O-])cc1", "product": "COC(=O)c1c[c]c([N+](=O)[O-])cc1 + [H]", "bond_dissociation_enthalpy_ev": 5.020}
{"substituent": "acetoxy", "molecule": "CC(=O)Oc1ccc([N+](=O)[O-])cc1", "product": "CC(=O)Oc1c[c]c([N+](=O)[O-])cc1 + [H]", "bond_dissociation_enthalpy_ev": 5.021}
{"substituent": "chloro", "molecule": "O=[N+]([O-])c1ccc(Cl)cc1", "product": "O=[N+]([O-])c1[c]cc(Cl)cc1 + [H]", "bond_dissociation_enthalpy_ev": 5.023}
{"substituent": "nitro", "molecule": "O=[N+]([O-])c1ccc([N+](=O)[O-])cc1", "product": "O=[N+]([O-])c1[c]cc([N+](=O)[O-])cc1 + [H]", "bond_dissociation_enthalpy_ev": 5.046}

Proton affinity

{"substituent": "fluoro", "molecule": "CN(CF)C(=O)CCc1ccccc1", "product": "CN(CF)C(=[OH+])CCc1ccccc1", "proton_affinity_ev": 9.359}
{"substituent": "bromo", "molecule": "CN(CBr)C(=O)CCc1ccccc1", "product": "CN(CBr)C(=[OH+])CCc1ccccc1", "proton_affinity_ev": 9.382}
{"substituent": "mercapto", "molecule": "CN(CS)C(=O)CCc1ccccc1", "product": "CN(CS)C(=[OH+])CCc1ccccc1", "proton_affinity_ev": 9.543}
{"substituent": "carboxy", "molecule": "CN(CC(=O)O)C(=O)CCc1ccccc1", "product": "CN(CC(=O)O)C(=[OH+])CCc1ccccc1", "proton_affinity_ev": 9.544}
{"substituent": "hydroxy", "molecule": "CN(CO)C(=O)CCc1ccccc1", "product": "CN(CO)C(=[OH+])CCc1ccccc1", "proton_affinity_ev": 9.545}
{"substituent": "ethynyl", "molecule": "C#CCN(C)C(=O)CCc1ccccc1", "product": "C#CCN(C)C(=[OH+])CCc1ccccc1", "proton_affinity_ev": 9.637}
{"substituent": "formyl", "molecule": "CN(CC=O)C(=O)CCc1ccccc1", "product": "CN(CC=O)C(=[OH+])CCc1ccccc1", "proton_affinity_ev": 9.639}
{"substituent": "H", "molecule": "CN(C)C(=O)CCc1ccccc1", "product": "CN(C)C(=[OH+])CCc1ccccc1", "proton_affinity_ev": 9.731}
{"substituent": "methoxycarbonyl", "molecule": "COC(=O)CN(C)C(=O)CCc1ccccc1", "product": "COC(=O)CN(C)C(=[OH+])CCc1ccccc1", "proton_affinity_ev": 9.763}
{"substituent": "cyclopropyl", "molecule": "CN(CC1CC1)C(=O)CCc1ccccc1", "product": "CN(CC1CC1)C(=[OH+])CCc1ccccc1", "proton_affinity_ev": 9.792}
{"substituent": "tert-butyl", "molecule": "CN(CC(C)(C)C)C(=O)CCc1ccccc1", "product": "CN(CC(C)(C)C)C(=[OH+])CCc1ccccc1", "proton_affinity_ev": 9.828}
{"substituent": "acetamido", "molecule": "CC(=O)NCN(C)C(=O)CCc1ccccc1", "product": "CC(=O)NCN(C)C(=[OH+])CCc1ccccc1", "proton_affinity_ev": 10.007}